## Reaction energies (calculated, gas phase, 298.15 K, ±0.5 kcal/mol)

reaction,type,reaction enthalpy (kcal/mol),ΔG (kcal/mol)
CCCCCCCSC + methane (C) -> propane (CCC) + CCCCCSC,exchange of groups with methane,2.1,-0.4
CCCCCCCSC + chlorine (ClCl) -> CCCC(Cl)CCCSC + hydrogen chloride (Cl),chlorination of a saturated carbon,-32.2,-31.5
CCCCCCCSC + hydrogen peroxide (OO) -> CCCCCCCS(C)=O + water (O),oxidation of the sulfur atom with hydrogen peroxide,-52.7,-51.7
CCCCCCCSC + chlorine (ClCl) -> CCC(Cl)CCCCSC + hydrogen chloride (Cl),chlorination of a saturated carbon,-32.2,-31.1
CS(=O)CCCl + chlorine (ClCl) -> CS(=O)CC(Cl)Cl + hydrogen chloride (Cl),chlorination of a saturated carbon,-26.3,-25.7
CS(=O)CCCl + methane (C) -> chloroethane (CCCl) + dimethyl sulfoxide (CS(C)=O),exchange of groups with methane,1.7,-0.2
CS(=O)CCCl + chlorine (ClCl) -> O=S(CCl)CCCl + hydrogen chloride (Cl),chlorination of a saturated carbon,-24.7,-24.2
CS(=O)CCCl + methane (C) -> CCS(C)=O + chloromethane (CCl),exchange of groups with methane,3.0,1.6
CS(=O)CCCl -> C=CS(C)=O + hydrogen chloride (Cl),loss of hydrogen chloride,14.8,4.6
CS(=O)CCCl + water (O) -> CS(=O)CCO + hydrogen chloride (Cl),exchange of chlorine for hydroxyl,2.7,3.8